# Calculated enthalpies of isomers of C13H16F3N3O2 (gas phase, 298.15 K, from a machine-learned potential, ±0.9 kcal/mol)

isomer,ΔH relative to the lowest isomer listed (kcal/mol)
COC(=O)[C@]1(C(F)(F)F)NCC[C@@H]1NCc1ccncc1,0.0
CC(=O)N[C@H](Cc1cncnc1)CC1(OC(F)(F)F)CC1,1.6
C[C@H](O)[C@]1(OC(F)(F)F)CCC[C@@H]1/N=C/c1ccnnc1,25.0
CO[C@H](Cc1ccc([C@@H](N)C#CO)cc1C(F)(F)F)NN,72.8